Geometry (computed, gas phase, Å, at the energy minimum)

24
C8H12O4
H 1.377 -3.752 -2.210
H -0.494 -0.600 -3.110
H 1.135 3.766 3.105
C -0.369 1.005 2.615
H -0.998 1.019 3.506
O -0.221 3.091 1.416
H -1.152 1.147 -1.452
O 0.988 0.244 0.324
H 0.506 0.400 2.846
C 0.091 2.413 2.361
C -1.116 0.453 1.421
C -0.905 0.135 -1.119
H -1.845 -0.398 -0.982
H 0.925 -0.034 -2.251
C 0.280 -1.989 -1.708
H -1.527 -0.534 1.645
H 2.328 -2.251 -2.184
C 1.372 -2.697 -2.462
O -0.330 -2.523 -0.806
O 0.896 2.862 3.343
H -1.954 1.094 1.147
C -0.019 -0.565 -2.127
H 1.251 -2.562 -3.536
C -0.218 0.276 0.219
SMILES: CC(=O)CCC(=O)CCC(=O)O